Reaction thermochemistry (computed, gas phase, 298.15 K, ±3 kJ/mol)

| reaction | type | reaction enthalpy (kJ/mol) |
| --- | --- | --- |
| C1CC2CCNCC2C1 + chlorine (ClCl) = ClC1CC2CCCC2CN1 + hydrogen chloride (Cl) | chlorination of a saturated carbon | -154 |
| C1CC2CCNCC2C1 + chlorine (ClCl) = ClC12CCCC1CCNC2 + hydrogen chloride (Cl) | chlorination of a saturated carbon | -145 |
| C=CC(N)C(=O)NCS + water (O) = C=CC(N)C(=O)O + NCS | hydrolysis of the C(=O)-N bond | 33 |
| C=CC(N)C(=O)NCS + water (O) = CC(O)C(N)C(=O)NCS | addition of water to the C=C bond | -67 |
| C=CC(N)C(=O)NCS + hydrogen chloride (Cl) = CC(Cl)C(N)C(=O)NCS | addition of hydrogen chloride to the C=C bond | -80 |
| C=CC(N)C(=O)NCS + water (O) = NC(CCO)C(=O)NCS | addition of water to the C=C bond | -51 |
| C=CC(N)C(=O)NCS + hydrogen bromide (Br) = NC(CCBr)C(=O)NCS | addition of hydrogen bromide to the C=C bond | -78 |
| C=CC(N)C(=O)NCS + methane (C) = C=CC(C)N + O=CNCS | exchange of groups with methane | 41 |
| C=CC(N)C(=O)NCS + bromine (BrBr) = NC(C(=O)NCS)C(Br)CBr | addition of bromine to the C=C bond | -119 |
| C=CC(N)C(=O)NCS + methane (C) = propene (C=CC) + NCC(=O)NCS | exchange of groups with methane | 18 |
| CC(=O)OCC(C)Cl = CC=COC(C)=O + hydrogen chloride (Cl) | loss of hydrogen chloride | 62 |
| CC(=O)OCC(C)Cl + chlorine (ClCl) = CC(Cl)COC(=O)CCl + hydrogen chloride (Cl) | chlorination of a saturated carbon | -96 |
| CC(=O)OCC(C)Cl + methane (C) = ethane (CC) + CC(=O)OCCCl | exchange of groups with methane | 26 |
| CC(=O)OCC(C)Cl + water (O) = CC(=O)OCC(C)O + hydrogen chloride (Cl) | exchange of chlorine for hydroxyl | 16 |
| CC(=O)OCC(C)Cl + water (O) = acetic acid (CC(=O)O) + CC(Cl)CO | hydrolysis of the C(=O)-O bond | 9 |
| CC(=O)OCC(C)Cl = C=CCOC(C)=O + hydrogen chloride (Cl) | loss of hydrogen chloride | 76 |
| CC(=O)OCC(C)Cl + chlorine (ClCl) = CC(=O)OC(Cl)C(C)Cl + hydrogen chloride (Cl) | chlorination of a saturated carbon | -124 |
| CC(=O)OCC(C)Cl + methane (C) = ethane (CC) + CC(Cl)COC=O | exchange of groups with methane | 43 |